**Computed geometry and vibrations (gas phase, Å, at the energy minimum)**

CN(c1ccnc([Si](C)(C)C)n1)c1nnc[nH]1, C10H16N6Si:

33
CN(c1ccnc([Si](C)(C)C)n1)c1nnc[nH]1 C10H16N6Si
H 0.028 -2.884 -2.441
C 0.505 0.349 -2.706
N 1.457 -1.827 0.837
H -1.058 1.332 -0.626
C -2.026 1.786 1.162
H 0.695 1.335 -2.279
C -2.553 2.923 -0.581
C 3.284 -0.619 -1.809
H -2.651 1.662 3.492
H 3.818 -1.373 -1.231
N -3.277 3.379 0.402
C -1.890 0.895 3.410
H 1.502 -2.507 2.785
H 0.794 0.383 -3.758
Si 1.456 -0.971 -1.789
H 1.619 -3.424 -1.903
C 1.041 -1.797 2.111
H -2.576 3.278 -1.595
H 1.417 -2.737 -3.519
N -2.942 2.650 1.531
H -2.314 -0.069 3.685
C -0.473 -0.032 1.647
H -0.569 0.154 -2.666
N -1.435 0.869 2.024
C 1.095 -2.662 -2.480
N -1.741 1.912 -0.157
C 0.878 -0.944 0.016
H 3.673 -0.628 -2.828
H -0.216 -0.945 3.615
H -1.062 1.133 4.076
H 3.503 0.357 -1.374
N -0.065 -0.053 0.370
C 0.082 -0.926 2.580

Vibrational wavenumbers, cm⁻¹: 22, 40, 61, 72, 92, 123, 148, 152, 166, 167, 186, 192, 201, 216, 226, 252, 265, 335, 338, 362, 372, 428, 432, 580, 630, 634, 645, 672, 682, 706, 712, 717, 751, 764, 769, 772, 805, 830, 831, 866, 870, 870, 916, 975, 999, 1005, 1038, 1048, 1093, 1128, 1160, 1161, 1184, 1227, 1245, 1268, 1284, 1288, 1293, 1348, 1386, 1397, 1451, 1456, 1461, 1464, 1468, 1470, 1473, 1482, 1500, 1516, 1518, 1548, 1584, 1611, 1622, 3022, 3030, 3030, 3045, 3104, 3109, 3113, 3114, 3114, 3122, 3123, 3176, 3183, 3241, 3278, 3540
Zero-point energy: 690 kJ/mol
Entropy at 298.15 K (vibrations below 60 cm^-1 counted as 60): 572.2 J/(mol K)
Rotational constants (GHz): 0.679, 0.291, 0.218

CC(=O)CC1=C[C@@H]1N, C6H9NO:

17
CC(=O)CC1=C[C@@H]1N C6H9NO
H 0.048 -1.133 -1.871
H 1.802 -2.000 1.796
C 1.465 -1.245 1.109
C -0.360 -1.262 -0.864
N 0.943 1.278 1.404
C 1.544 0.184 0.666
C 0.689 -0.902 0.118
C -1.589 -0.368 -0.731
H -1.086 1.162 -2.129
H -0.672 -2.295 -0.733
O -2.641 -0.829 -0.351
H 2.404 0.532 0.099
H 1.638 1.742 1.974
H -0.644 1.530 -0.465
H -2.358 1.604 -0.963
C -1.416 1.080 -1.093
H 0.233 0.921 2.033

Vibrational wavenumbers, cm⁻¹: 45, 46, 134, 159, 241, 252, 284, 391, 452, 492, 524, 589, 718, 758, 810, 860, 882, 930, 1006, 1008, 1054, 1076, 1097, 1185, 1206, 1252, 1292, 1301, 1407, 1426, 1465, 1481, 1494, 1648, 1776, 1795, 3032, 3035, 3100, 3107, 3125, 3162, 3265, 3488, 3579
Zero-point energy: 367 kJ/mol
Entropy at 298.15 K (vibrations below 60 cm^-1 counted as 60): 390.1 J/(mol K)
Rotational constants (GHz): 3.362, 1.423, 1.171

CC(=O)OC#CCC#N, C6H5NO2:

14
CC(=O)OC#CCC#N C6H5NO2
C 0.336 -0.710 -1.797
C -0.020 1.749 2.291
C -0.051 -1.719 -2.825
C -0.383 0.103 0.232
H -0.059 -2.709 -2.374
O -0.607 -0.727 -0.762
H -0.806 2.503 2.325
C 0.000 1.050 3.581
H -1.057 -1.509 -3.183
C -0.229 0.840 1.165
O 1.273 0.021 -1.788
H 0.658 -1.683 -3.643
H 0.928 2.273 2.172
N 0.016 0.517 4.605

Vibrational wavenumbers, cm⁻¹: 11, 56, 83, 94, 113, 229, 289, 344, 348, 414, 429, 531, 581, 653, 800, 866, 936, 941, 1022, 1070, 1201, 1254, 1259, 1365, 1412, 1468, 1480, 1485, 1867, 2306, 2382, 3064, 3071, 3106, 3147, 3190
Zero-point energy: 256 kJ/mol
Entropy at 298.15 K (vibrations below 60 cm^-1 counted as 60): 415.3 J/(mol K)
Rotational constants (GHz): 5.869, 0.589, 0.567